**Computed effects of one substituent (gas phase, 298.15 K, ±2 kJ/mol)**

Bond dissociation enthalpy

substituent      molecule                   product                            bond dissociation enthalpy (kJ/mol)
H                CC(C)N1CCCC1=O             CC(C)N1C[CH]CC1=O + [H]            410
ethynyl          C#CC1CC(=O)N(C(C)C)C1      C#C[C]1CC(=O)N(C(C)C)C1 + [H]      361
acetoxy          CC(=O)OC1CC(=O)N(C(C)C)C1  CC(=O)O[C]1CC(=O)N(C(C)C)C1 + [H]  415
aminomethyl      CC(C)N1CC(CN)CC1=O         CC(C)N1C[C](CN)CC1=O + [H]         407
bromo            CC(C)N1CC(Br)CC1=O         CC(C)N1C[C](Br)CC1=O + [H]         406
methoxycarbonyl  COC(=O)C1CC(=O)N(C(C)C)C1  COC(=O)[C]1CC(=O)N(C(C)C)C1 + [H]  377
methyl           CC1CC(=O)N(C(C)C)C1        C[C]1CC(=O)N(C(C)C)C1 + [H]        403
carboxy          CC(C)N1CC(C(=O)O)CC1=O     CC(C)N1C[C](C(=O)O)CC1=O + [H]     377
dimethylamino    CC(C)N1CC(N(C)C)CC1=O      CC(C)N1C[C](N(C)C)CC1=O + [H]      382
trifluoromethyl  CC(C)N1CC(C(F)(F)F)CC1=O   CC(C)N1C[C](C(F)(F)F)CC1=O + [H]   415
acetamido        CC(=O)NC1CC(=O)N(C(C)C)C1  CC(=O)N[C]1CC(=O)N(C(C)C)C1 + [H]  392
isopropyl        CC(C)C1CC(=O)N(C(C)C)C1    CC(C)[C]1CC(=O)N(C(C)C)C1 + [H]    407
tert-butyl       CC(C)N1CC(C(C)(C)C)CC1=O   CC(C)N1C[C](C(C)(C)C)CC1=O + [H]   401
mercapto         CC(C)N1CC(S)CC1=O          CC(C)N1C[C](S)CC1=O + [H]          388
acetyl           CC(=O)C1CC(=O)N(C(C)C)C1   CC(=O)[C]1CC(=O)N(C(C)C)C1 + [H]   367
hydroxymethyl    CC(C)N1CC(CO)CC1=O         CC(C)N1C[C](CO)CC1=O + [H]         408
vinyl            C=CC1CC(=O)N(C(C)C)C1      C=C[C]1CC(=O)N(C(C)C)C1 + [H]      347
fluoro           CC(C)N1CC(F)CC1=O          CC(C)N1C[C](F)CC1=O + [H]          419
cyclopropyl      CC(C)N1CC(C2CC2)CC1=O      CC(C)N1C[C](C2CC2)CC1=O + [H]      397
carbamoyl        CC(C)N1CC(C(N)=O)CC1=O     CC(C)N1C[C](C(N)=O)CC1=O + [H]     380

substituent       molecule                           product                         bond dissociation enthalpy (kJ/mol)
H                 methoxymethylbenzene, COCc1ccccc1  COCc1cc[c]cc1 + [H]             472
trifluoromethoxy  COCc1cccc(OC(F)(F)F)c1             COCc1cc[c]c(OC(F)(F)F)c1 + [H]  478
methyl            COCc1cccc(C)c1                     COCc1cc[c]c(C)c1 + [H]          472
2-hydroxyethyl    COCc1cccc(CCO)c1                   COCc1cc[c]c(CCO)c1 + [H]        472
carbamoyl         COCc1cccc(C(N)=O)c1                COCc1cc[c]c(C(N)=O)c1 + [H]     465
vinyl             C=Cc1cccc(COC)c1                   C=Cc1[c]ccc(COC)c1 + [H]        470

Deprotonation enthalpy

substituent      molecule                   product                       deprotonation enthalpy (kJ/mol)
methoxy          COCOC(=O)NCC(N)=O          COCOC(=O)[N-]CC(N)=O          1446
bromo            NC(=O)CNC(=O)OCBr          NC(=O)C[N-]C(=O)OCBr          1418
acetamido        CC(=O)NCOC(=O)NCC(N)=O     CC(=O)NCOC(=O)[N-]CC(N)=O     1409
fluoro           NC(=O)CNC(=O)OCF           NC(=O)C[N-]C(=O)OCF           1431
amino            NCOC(=O)NCC(N)=O           NCOC(=O)[N-]CC(N)=O           1456
dimethylamino    CN(C)COC(=O)NCC(N)=O       CN(C)COC(=O)[N-]CC(N)=O       1453
methylthio       CSCOC(=O)NCC(N)=O          CSCOC(=O)[N-]CC(N)=O          1438
hydroxymethyl    NC(=O)CNC(=O)OCCO          NC(=O)C[N-]C(=O)OCCO          1429
acetyl           CC(=O)COC(=O)NCC(N)=O      CC(=O)COC(=O)[N-]CC(N)=O      1429
mercapto         NC(=O)CNC(=O)OCS           NC(=O)C[N-]C(=O)OCS           1434
H                COC(=O)NCC(N)=O            COC(=O)[N-]CC(N)=O            1455
tert-butyl       CC(C)(C)COC(=O)NCC(N)=O    CC(C)(C)COC(=O)[N-]CC(N)=O    1455
benzyl           NC(=O)CNC(=O)OCCc1ccccc1   NC(=O)C[N-]C(=O)OCCc1ccccc1   1450
carboxy          NC(=O)CNC(=O)OCC(=O)O      NC(=O)C[N-]C(=O)OCC(=O)O      1390
aminomethyl      NCCOC(=O)NCC(N)=O          NCCOC(=O)[N-]CC(N)=O          1448
methylsulfonyl   CS(=O)(=O)COC(=O)NCC(N)=O  CS(=O)(=O)COC(=O)[N-]CC(N)=O  1400
chloro           NC(=O)CNC(=O)OCCl          NC(=O)C[N-]C(=O)OCCl          1423
acetoxy          CC(=O)OCOC(=O)NCC(N)=O     CC(=O)OCOC(=O)[N-]CC(N)=O     1433
trifluoromethyl  NC(=O)CNC(=O)OCC(F)(F)F    NC(=O)C[N-]C(=O)OCC(F)(F)F    1420
cyclopropyl      NC(=O)CNC(=O)OCC1CC1       NC(=O)C[N-]C(=O)OCC1CC1       1460